Vibrations (calculated, isolated molecules, harmonic):

COC(=O)[C@H](CO)n1nnnc1N(O/C=C/OC(F)(F)F)B(O)O, C8H11BF3N5O7:

Vibrational wavenumbers, cm⁻¹: 14, 18, 28, 32, 48, 62, 74, 86, 94, 103, 110, 138, 148, 162, 181, 192, 199, 240, 250, 278, 305, 312, 325, 355, 375, 386, 408, 426, 431, 438, 450, 472, 510, 555, 576, 622, 638, 650, 660, 687, 701, 732, 739, 757, 773, 823, 845, 868, 907, 926, 955, 1003, 1019, 1029, 1043, 1056, 1071, 1096, 1119, 1157, 1160, 1173, 1188, 1201, 1211, 1220, 1223, 1248, 1256, 1298, 1302, 1317, 1322, 1334, 1363, 1382, 1398, 1413, 1440, 1482, 1489, 1498, 1507, 1517, 1527, 1605, 1741, 1813, 3059, 3074, 3134, 3142, 3165, 3192, 3234, 3250, 3590, 3824, 3879
Zero-point energy: 633.0 kJ/mol
Entropy at 298.15 K (vibrations below 60 cm^-1 counted as 60): 679.2 J/(mol K)
Rotational constants (GHz): 0.288, 0.197, 0.137

COC(=O)[C@H](CO)n1nnnc1N(O/C=C\OC(F)(F)F)B(O)O, C8H11BF3N5O7:

Vibrational wavenumbers, cm⁻¹: 12, 24, 35, 49, 54, 57, 65, 68, 95, 98, 110, 112, 139, 156, 163, 179, 192, 218, 240, 267, 294, 321, 355, 367, 376, 409, 428, 436, 457, 493, 514, 524, 546, 557, 572, 598, 618, 633, 653, 681, 700, 730, 732, 762, 764, 799, 842, 862, 876, 920, 956, 999, 1020, 1036, 1046, 1057, 1089, 1114, 1125, 1126, 1140, 1148, 1186, 1201, 1211, 1215, 1221, 1263, 1283, 1289, 1294, 1331, 1335, 1364, 1393, 1398, 1412, 1421, 1445, 1483, 1486, 1498, 1506, 1514, 1522, 1616, 1754, 1790, 3047, 3072, 3109, 3145, 3159, 3192, 3234, 3253, 3600, 3788, 3878
Zero-point energy: 633.5 kJ/mol
Entropy at 298.15 K (vibrations below 60 cm^-1 counted as 60): 685.0 J/(mol K)
Rotational constants (GHz): 0.280, 0.193, 0.135

COC(=O)[C@H](COc1c(SC)cc(C)nc1N)N(C)O, C12H19N3O4S:

Vibrational wavenumbers, cm⁻¹: 26, 41, 54, 62, 79, 84, 103, 113, 126, 140, 162, 169, 184, 185, 218, 231, 258, 268, 274, 307, 315, 324, 351, 364, 384, 410, 438, 451, 487, 503, 509, 515, 572, 583, 602, 620, 637, 652, 705, 747, 756, 782, 792, 814, 872, 891, 896, 951, 976, 988, 1015, 1018, 1019, 1045, 1060, 1086, 1100, 1141, 1159, 1170, 1187, 1219, 1223, 1236, 1240, 1262, 1296, 1301, 1318, 1346, 1361, 1390, 1414, 1416, 1438, 1448, 1464, 1477, 1480, 1484, 1490, 1493, 1495, 1501, 1505, 1506, 1513, 1520, 1596, 1622, 1670, 1783, 2975, 2997, 3046, 3050, 3063, 3083, 3117, 3119, 3135, 3138, 3143, 3148, 3150, 3164, 3184, 3221, 3471, 3646, 3747
Zero-point energy: 831.8 kJ/mol
Entropy at 298.15 K (vibrations below 60 cm^-1 counted as 60): 634.0 J/(mol K)
Rotational constants (GHz): 0.456, 0.252, 0.218

COC(=O)[C@H](CSC)Nc1ncnc(O)c1S, C9H13N3O3S2:

Vibrational wavenumbers, cm⁻¹: 23, 32, 54, 64, 72, 84, 95, 108, 149, 158, 182, 190, 199, 204, 229, 245, 269, 285, 330, 353, 414, 473, 516, 522, 543, 553, 577, 595, 635, 690, 714, 746, 751, 798, 805, 862, 892, 936, 947, 969, 983, 1003, 1014, 1045, 1058, 1073, 1181, 1185, 1214, 1220, 1240, 1250, 1260, 1283, 1345, 1352, 1361, 1368, 1371, 1444, 1456, 1474, 1484, 1488, 1496, 1500, 1508, 1558, 1624, 1656, 1797, 2666, 3044, 3059, 3067, 3069, 3131, 3136, 3143, 3150, 3185, 3185, 3587, 3777
Zero-point energy: 596.7 kJ/mol
Entropy at 298.15 K (vibrations below 60 cm^-1 counted as 60): 588.3 J/(mol K)
Rotational constants (GHz): 0.678, 0.210, 0.203

COC(=O)[C@H](Cc1ccc(F)cc1S(N)(=O)=O)c1ccccc1, C16H16FNO4S:

Vibrational wavenumbers, cm⁻¹: 24, 29, 37, 44, 60, 69, 90, 114, 122, 145, 160, 171, 194, 202, 238, 261, 274, 292, 307, 322, 366, 372, 387, 411, 449, 454, 461, 484, 511, 516, 549, 558, 595, 611, 624, 628, 688, 710, 713, 736, 752, 772, 808, 846, 865, 866, 872, 901, 917, 933, 941, 984, 995, 995, 1008, 1014, 1020, 1053, 1072, 1082, 1094, 1103, 1144, 1173, 1184, 1190, 1204, 1204, 1208, 1214, 1220, 1255, 1267, 1270, 1300, 1330, 1331, 1352, 1377, 1396, 1415, 1438, 1478, 1486, 1491, 1497, 1507, 1527, 1532, 1593, 1626, 1632, 1651, 1652, 1776, 3066, 3070, 3117, 3127, 3149, 3176, 3183, 3183, 3191, 3198, 3201, 3208, 3218, 3227, 3538, 3658
Zero-point energy: 791.3 kJ/mol
Entropy at 298.15 K (vibrations below 60 cm^-1 counted as 60): 635.0 J/(mol K)
Rotational constants (GHz): 0.347, 0.174, 0.131

COC(=O)[C@H](Cc1ncc([Si](C)(C)C)[nH]1)[P@](C)c1ccns1, C14H22N3O2PSSi:

Vibrational wavenumbers, cm⁻¹: 14, 22, 36, 43, 56, 60, 68, 79, 104, 111, 126, 149, 153, 163, 164, 173, 175, 186, 197, 200, 208, 219, 237, 269, 272, 282, 305, 323, 346, 365, 379, 414, 420, 510, 528, 605, 635, 644, 655, 676, 678, 680, 697, 704, 708, 721, 723, 772, 774, 776, 787, 811, 830, 843, 862, 866, 867, 867, 871, 910, 924, 927, 984, 988, 1010, 1026, 1033, 1081, 1084, 1165, 1182, 1184, 1199, 1210, 1226, 1244, 1249, 1281, 1289, 1291, 1296, 1296, 1328, 1333, 1364, 1391, 1430, 1457, 1458, 1460, 1462, 1467, 1469, 1470, 1477, 1478, 1480, 1483, 1496, 1501, 1503, 1523, 1592, 1747, 3022, 3026, 3029, 3030, 3044, 3068, 3074, 3102, 3106, 3111, 3113, 3115, 3117, 3117, 3120, 3134, 3154, 3184, 3200, 3220, 3245, 3581
Zero-point energy: 913.7 kJ/mol
Entropy at 298.15 K (vibrations below 60 cm^-1 counted as 60): 721.8 J/(mol K)
Rotational constants (GHz): 0.431, 0.126, 0.123